Geometry, calculated (gas phase, Å, at the energy minimum)

**CC(C)(CNC(=O)c1nncc2c1CCSC2)c1cccnn1, C16H19N5OS**

42
CC(C)(CNC(=O)c1nncc2c1CCSC2)c1cccnn1
N 0.685 1.532 1.050
H -1.804 -0.728 3.251
C -0.543 -0.495 0.809
C 3.827 0.205 -3.481
C -1.501 3.066 4.351
H -3.008 0.270 2.503
H 0.073 -2.856 -4.089
H -0.731 -3.555 -2.684
H 1.334 -0.338 0.062
C -0.801 2.437 3.177
H 0.505 4.137 2.947
C -0.902 -0.836 -2.469
H -0.788 0.124 -1.966
H 1.333 -2.695 -0.602
C 0.449 -2.079 -0.758
H -1.927 0.548 5.354
H 4.770 0.685 -3.704
N 0.970 2.726 1.560
C 2.834 0.059 -4.450
N 0.521 -0.932 0.113
H -1.789 -1.325 -2.066
C 0.240 3.154 2.578
C 0.168 -3.035 -3.018
H -1.065 -0.647 -3.530
C -0.306 0.800 1.551
H -0.913 2.909 5.258
H 0.860 -0.717 -4.764
H 2.985 0.425 -5.455
C 1.573 -1.007 -2.741
C -2.682 0.710 4.582
N 3.697 -0.224 -2.234
C -2.180 0.294 3.211
H 1.025 -3.689 -2.857
O -1.628 -1.064 0.850
C 1.673 -0.565 -4.069
S -3.168 2.445 4.618
N 2.563 -0.829 -1.869
C -1.101 1.187 2.651
H -1.579 4.141 4.195
H -0.435 -2.646 -0.470
H -3.561 0.128 4.849
C 0.327 -1.722 -2.246

Rotational constants (GHz): 0.563, 0.114, 0.101

**CC(C)(CN[C@@H]1C[C@@H](/C=N/O)CCS1)OB(O)c1nnns1, C11H20BN5O3S2**

42
CC(C)(CN[C@@H]1C[C@@H](/C=N/O)CCS1)OB(O)c1nnns1
H -1.194 -1.812 -1.762
O -0.253 3.735 1.455
H -0.214 4.069 2.357
H 0.876 3.859 -0.737
H 1.003 3.134 -2.344
H -0.135 -3.198 -1.947
H 1.826 2.388 -0.962
C -0.308 2.075 -1.011
H -1.171 0.215 -1.529
S -0.186 -0.020 3.171
N -0.091 0.277 4.816
C 0.929 2.918 -1.278
H 1.692 0.496 -2.066
O -2.965 -3.348 1.802
C -0.202 1.638 2.846
N -1.990 -2.442 1.353
H -1.249 -4.089 0.383
O -0.304 1.608 0.355
H -0.078 -1.225 0.381
C -0.198 -2.192 -1.526
C 2.504 -2.105 -0.176
H 1.351 -3.904 0.043
N -0.082 1.534 5.058
H -1.624 3.745 -0.647
B -0.260 2.378 1.454
N -0.142 2.333 3.966
H -0.488 1.085 -2.905
H -1.620 3.169 -2.318
C -1.149 -3.025 0.597
H 2.514 -1.081 0.194
H 1.393 -2.883 1.480
H 3.442 -2.583 0.104
N 0.893 0.021 -1.667
C -0.027 -2.246 -0.006
H -2.456 2.237 -1.068
H 0.697 -1.361 -3.291
H -3.519 -2.798 2.360
C -1.584 2.857 -1.275
C -0.315 0.804 -1.856
C 0.864 -1.332 -2.206
S 2.507 -2.064 -1.986
C 1.316 -2.867 0.389

Rotational constants (GHz): 0.264, 0.191, 0.143

**CC(C)(CN[C@@H]1C[C@H](/C=N/O)CCS1)OB(O)c1nnns1, C11H20BN5O3S2**

42
CC(C)(CN[C@@H]1C[C@H](/C=N/O)CCS1)OB(O)c1nnns1
H -3.126 -0.536 -0.297
H 2.538 1.006 -3.357
H -0.368 3.429 -0.843
C -0.761 0.778 -0.560
H -1.463 0.840 0.273
C -0.649 -3.706 -0.401
B 2.599 1.843 -1.607
N 3.371 3.350 0.385
H -1.223 1.271 -1.429
H -0.596 3.085 0.878
N 5.568 3.696 0.232
H 0.986 3.611 0.297
H 1.524 -0.045 0.808
H 0.363 -0.647 -1.441
C 0.108 3.020 0.048
N -0.443 -0.617 -0.827
C 0.486 1.568 -0.175
C -1.521 -1.352 -1.475
H 2.009 1.579 1.352
C 1.173 0.960 1.035
H -3.462 -2.441 1.198
H -1.806 0.241 4.034
O 1.338 1.461 -1.347
C -1.928 -3.719 0.425
H -3.509 -2.023 -1.149
H -1.738 -4.233 1.370
H 0.155 -3.178 0.109
H -0.311 -4.722 -0.599
C -2.489 -2.323 0.718
S -0.896 -2.957 -2.030
O -1.255 -0.206 3.388
H -1.854 -0.862 -2.402
N -2.208 -0.857 2.578
S 5.270 2.727 -1.089
H -0.549 -1.630 1.652
H -2.685 -4.292 -0.112
C 3.617 2.647 -0.702
C -2.735 -1.519 -0.569
N 4.489 3.929 0.885
C -1.632 -1.578 1.700
H 0.461 0.891 1.857
O 3.146 1.510 -2.811

Rotational constants (GHz): 0.431, 0.116, 0.102

**CC(C)(CN[C@@H]1C[C@H](/C=N\O)CCS1)OB(O)c1nnns1, C11H20BN5O3S2**

42
CC(C)(CN[C@@H]1C[C@H](/C=N\O)CCS1)OB(O)c1nnns1
H 0.982 -1.608 0.820
B -0.217 1.776 -3.303
H 1.285 -0.125 1.726
C 0.667 -1.026 1.686
C -0.537 1.524 0.334
N 0.613 0.979 -5.544
H 0.548 1.593 0.487
H -1.717 -2.367 3.738
O -0.822 2.846 -3.871
H -2.769 1.303 -1.251
S -1.891 -2.047 1.369
H -0.487 4.214 -1.812
S 1.397 -0.633 -3.825
C -0.872 2.273 -0.950
H 0.346 -3.734 3.844
H -0.617 -0.319 -0.506
C 0.891 -1.844 2.964
H 0.814 3.605 -0.774
C -0.788 -0.608 1.492
N -1.030 0.160 0.286
H -1.117 -0.002 2.343
H 2.764 -1.622 4.169
N 3.242 -2.648 2.569
H -1.023 2.037 1.167
H -2.857 2.833 -0.379
N 1.800 -0.903 -5.430
H -0.683 4.214 -0.056
C -1.377 -2.926 2.864
C 0.122 -3.168 2.937
O -0.217 1.496 -1.988
O 2.717 -3.191 1.385
C 2.355 -2.039 3.256
C -0.267 3.665 -0.900
H -0.691 2.843 -4.825
H -1.922 -3.869 2.844
H -2.586 2.844 -2.126
C 0.558 0.773 -4.243
H 0.447 -3.762 2.085
H 0.496 -1.257 3.801
N 1.322 0.015 -6.181
H 3.489 -3.610 0.999
C -2.369 2.312 -1.202

Rotational constants (GHz): 0.314, 0.123, 0.103